**Acidities (computed, isolated molecules, 298.15 K, from a machine-learned potential, ±1.9 kJ/mol)**

**OCC1CCCC1O**

| ion formed | atom | deprotonation enthalpy (kJ/mol) |
| --- | --- | --- |
| [O-]C1CCCC1CO | O | 1497 |
| [O-]CC1CCCC1O | O | 1507 |

**NC=CC=C[SiH3]**

| ion formed | atom | deprotonation enthalpy (kJ/mol) |
| --- | --- | --- |
| [NH-]C=CC=C[SiH3] | N | 1474 |

**C=CC(C)(O)OC**

| ion formed | atom | deprotonation enthalpy (kJ/mol) |
| --- | --- | --- |
| C=CC(C)([O-])OC | O | 1514 |

**NCCCCCC(=O)O**

| ion formed | atom | deprotonation enthalpy (kJ/mol) |
| --- | --- | --- |
| NCCCCCC(=O)[O-] | O | 1421 |
| NCCCC[CH-]C(=O)O | C | 1529 |
| [NH-]CCCCCC(=O)O | N | 1647 |

**O=S(=O)(CF)NCO**

| ion formed | atom | deprotonation enthalpy (kJ/mol) |
| --- | --- | --- |
| O=S(=O)(CF)[N-]CO | N | 1407 |
| O=S(=O)(CF)NC[O-] | O | 1459 |
| O=S(=O)([CH-]F)NCO | C | 1510 |

**C=NC(=O)CC1CC1**

| ion formed | atom | deprotonation enthalpy (kJ/mol) |
| --- | --- | --- |
| C=NC(=O)[CH-]C1CC1 | C | 1498 |

**NC(=O)C=CC[N+](=O)[O-]**

| ion formed | atom | deprotonation enthalpy (kJ/mol) |
| --- | --- | --- |
| NC(=O)C=C[CH-][N+](=O)[O-] | C | 1380 |
| [NH-]C(=O)C=CC[N+](=O)[O-] | N | 1453 |